Calculated proton affinities (gas phase, 298.15 K, ±1.9 kJ/mol)

C[Si](C)(C)CCCO:

{"ion_formed": "C[Si](C)(C)CCC[OH2+]", "atom": "O", "proton_affinity_kj_per_mol": 806}

Sc1ccc(Br)nc1:

{"ion_formed": "Sc1ccc(Br)[nH+]c1", "atom": "N", "proton_affinity_kj_per_mol": 902}
{"ion_formed": "[SH2+]c1ccc(Br)nc1", "atom": "S", "proton_affinity_kj_per_mol": 751}

O=C(Cl)c1nnon1:

{"ion_formed": "O=C(Cl)c1non[nH+]1", "atom": "N", "proton_affinity_kj_per_mol": 709}
{"ion_formed": "[OH+]=C(Cl)c1nnon1", "atom": "O", "proton_affinity_kj_per_mol": 694}
{"ion_formed": "O=C(Cl)c1nno[nH+]1", "atom": "N", "proton_affinity_kj_per_mol": 687}
{"ion_formed": "O=C(Cl)c1n[nH+]on1", "atom": "N", "proton_affinity_kj_per_mol": 659}

O=C(O)CC1C=N1:

{"ion_formed": "O=C(O)CC1C=[NH+]1", "atom": "N", "proton_affinity_kj_per_mol": 848}
{"ion_formed": "OC(=[OH+])CC1C=N1", "atom": "O", "proton_affinity_kj_per_mol": 837}
{"ion_formed": "O=C([OH2+])CC1C=N1", "atom": "O", "proton_affinity_kj_per_mol": 763}

N#CCC=CN:

{"ion_formed": "N#CCC=C[NH3+]", "atom": "N", "proton_affinity_kj_per_mol": 862}
{"ion_formed": "[NH+]#CCC=CN", "atom": "N", "proton_affinity_kj_per_mol": 816}

NC(=O)COCCO:

{"ion_formed": "NC(=[OH+])COCCO", "atom": "O", "proton_affinity_kj_per_mol": 919}